**Enthalpies of isomers (computed, gas phase, 298.15 K)**

C10H12BrN (±0.2 kcal/mol)

isomer	relative enthalpy (kcal/mol)
C/N=C(\CBr)c1ccc(C)cc1	0.0
C/N=C(/CBr)c1ccc(C)cc1	0.3

C6H13NO3 (±0.5 kcal/mol)

isomer	relative enthalpy (kcal/mol)
CC(=O)OC[C@H](CN)CO	0.0
CN(C)C[C@H](O)CC(=O)O	1.1
CC(C)(C)COC[N+](=O)[O-]	69.2